## Computed bonds broken and formed (gas phase, 298.15 K, bond dissociation enthalpies in kcal/mol, ±0.5 kcal/mol)

Oc1ncccc1Cl + CCl (chloromethane) → Cc1cccnc1O + ClCl (chlorine): ΔH 15.9 kcal/mol
  broken: C-Cl in Oc1ncccc1Cl 96.3, C-Cl in CCl (chloromethane) 83.6
  formed: C-C in Cc1cccnc1O 106.2, Cl-Cl in ClCl (chlorine) 57.8

FC(F)(F)CO[SiH3] + C (methane) → C[SiH2]OCC(F)(F)F + [H][H] (hydrogen): ΔH 0.6 kcal/mol
  broken: Si-H in FC(F)(F)CO[SiH3] 93.0, C-H in C (methane) 104.7
  formed: Si-C in C[SiH2]OCC(F)(F)F 93.0, H-H in [H][H] (hydrogen) 104.1